**Calculated conformers (isolated molecules, atoms numbered as in the SMILES, hydrogens last, ±0.4 kJ/mol)**

**OC/C(=N/O)c1cccs1**

conformer: shape | relative energy (kJ/mol)
- 1: H11-O1-C2-C3 0°; O1-C2-C3-N4 0°; C3-N4-O5-H14 180°; C2-C3-C6-C7 1°; hydrogen bond O1-H···N4 1.99 Å | 0.00
- 2: H11-O1-C2-C3 61°; O1-C2-C3-N4 -114°; C3-N4-O5-H14 179°; C2-C3-C6-C7 -3° | 1.21
- 3: H11-O1-C2-C3 1°; O1-C2-C3-N4 -1°; C3-N4-O5-H14 -179°; C2-C3-C6-C7 177°; hydrogen bond O1-H···N4 1.99 Å | 4.96
- 4: H11-O1-C2-C3 62°; O1-C2-C3-N4 -113°; C3-N4-O5-H14 -179°; C2-C3-C6-C7 171° | 8.02

17
OC/C(=N/O)c1cccs1 conformer 1, 0.00 kJ/mol
O -1.319 -2.930 -0.605
C -1.241 -1.530 -0.562
C 0.060 -1.021 0.018
N 0.871 -1.947 0.374
O 2.061 -1.456 0.904
C 0.244 0.419 0.108
C -0.694 1.348 -0.292
C -0.275 2.683 -0.099
C 0.980 2.750 0.444
S 1.651 1.210 0.725
H -0.495 -3.265 -0.233
H -1.348 -1.127 -1.573
H -2.065 -1.136 0.039
H 2.547 -2.256 1.116
H -1.651 1.077 -0.710
H -0.868 3.547 -0.349
H 1.543 3.634 0.695

17
OC/C(=N/O)c1cccs1 conformer 2, 1.21 kJ/mol
O 1.320 -0.381 2.244
C 1.629 -0.911 0.965
C 0.413 -1.062 0.087
N 0.130 -2.290 -0.176
O -1.001 -2.407 -0.985
C -0.286 0.137 -0.353
C 0.058 1.417 0.034
C -0.756 2.411 -0.551
C -1.710 1.875 -1.374
S -1.631 0.175 -1.438
H 0.723 -0.994 2.678
H 2.331 -0.212 0.515
H 2.107 -1.888 1.039
H -1.073 -3.357 -1.108
H 0.850 1.619 0.737
H -0.645 3.468 -0.369
H -2.459 2.399 -1.944

17
OC/C(=N/O)c1cccs1 conformer 3, 4.96 kJ/mol
O 2.667 0.710 1.939
C 1.878 -0.150 1.161
C 0.650 0.517 0.581
N 0.530 1.750 0.911
O -0.595 2.379 0.386
C -0.238 -0.278 -0.258
C -1.433 0.038 -0.868
C -1.985 -1.045 -1.592
C -1.212 -2.170 -1.529
S 0.189 -1.923 -0.592
H 2.217 1.563 1.945
H 2.477 -0.548 0.336
H 1.551 -1.001 1.767
H -0.505 3.272 0.729
H -1.888 1.009 -0.792
H -2.915 -0.993 -2.136
H -1.390 -3.128 -1.988

17
OC/C(=N/O)c1cccs1 conformer 4, 8.02 kJ/mol
O -1.045 -2.387 1.113
C 0.242 -2.170 0.555
C 0.261 -1.002 -0.399
N 0.481 -1.365 -1.615
O 0.491 -0.304 -2.520
C 0.034 0.346 0.110
C 0.165 1.575 -0.505
C -0.084 2.658 0.370
C -0.405 2.246 1.634
S -0.417 0.550 1.770
H -1.642 -2.602 0.393
H 0.900 -1.976 1.401
H 0.604 -3.047 0.020
H 0.655 -0.754 -3.351
H 0.442 1.683 -1.537
H -0.029 3.694 0.075
H -0.652 2.856 2.487

**OC/C(=N\O)c1cccs1**

- 1: H11-O1-C2-C3 60°; O1-C2-C3-N4 -63°; C3-N4-O5-H14 -180°; C2-C3-C6-C7 -9°; hydrogen bond O1-H···O5 2.10 Å | 0.00
- 2: H11-O1-C2-C3 60°; O1-C2-C3-N4 -62°; C3-N4-O5-H14 180°; C2-C3-C6-C7 163°; hydrogen bond O1-H···O5 2.08 Å | 5.54
- 3: H11-O1-C2-C3 -167°; O1-C2-C3-N4 -133°; C3-N4-O5-H14 176°; C2-C3-C6-C7 155° | 18.23

17
OC/C(=N\O)c1cccs1 conformer 1, 0.00 kJ/mol
O -1.916 0.149 -2.122
C -1.466 -0.627 -1.032
C 0.006 -0.434 -0.758
N 0.912 -0.760 -1.610
O 0.333 -1.311 -2.769
C 0.473 0.129 0.502
C -0.276 0.698 1.502
C 0.514 1.155 2.589
C 1.845 0.921 2.392
S 2.151 0.152 0.895
H -1.410 -0.139 -2.887
H -2.054 -0.324 -0.172
H -1.640 -1.693 -1.203
H 1.102 -1.512 -3.305
H -1.349 0.801 1.460
H 0.113 1.633 3.469
H 2.663 1.162 3.050

17
OC/C(=N\O)c1cccs1 conformer 2, 5.54 kJ/mol
O -2.390 1.762 0.410
C -1.261 1.543 -0.408
C -0.185 0.746 0.292
N 0.402 1.166 1.355
O -0.073 2.448 1.707
C 0.257 -0.551 -0.215
C 1.403 -1.237 0.106
C 1.497 -2.485 -0.554
C 0.425 -2.728 -1.368
S -0.699 -1.446 -1.334
H -2.078 2.252 1.176
H -0.818 2.486 -0.741
H -1.613 1.010 -1.287
H 0.430 2.637 2.502
H 2.139 -0.843 0.788
H 2.323 -3.170 -0.440
H 0.239 -3.589 -1.987

17
OC/C(=N\O)c1cccs1 conformer 3, 18.23 kJ/mol
O -1.756 -1.517 -0.988
C -1.991 -0.225 -0.447
C -0.836 0.110 0.455
N -0.966 0.589 1.640
O -2.308 0.795 1.989
C 0.546 -0.023 -0.019
C 1.629 0.665 0.474
C 2.838 0.343 -0.186
C 2.652 -0.581 -1.178
S 1.022 -1.070 -1.305
H -2.371 -1.658 -1.710
H -2.035 0.529 -1.239
H -2.918 -0.197 0.120
H -2.229 1.084 2.900
H 1.536 1.380 1.277
H 3.795 0.779 0.054
H 3.392 -1.002 -1.838

**OC/C(CC(F)F)=N\O**

- 1: H10-O1-C2-C3 73°; O1-C2-C3-C4 -12°; C2-C3-C4-C5 -82°; C3-C4-C5-F6 59°; C3-N8-O9-H16 -178° | 0.00
- 2: H10-O1-C2-C3 -61°; O1-C2-C3-C4 -118°; C2-C3-C4-C5 -79°; C3-C4-C5-F6 59°; C3-N8-O9-H16 -180°; hydrogen bond O1-H···O9 2.10 Å | 3.12
- 3: H10-O1-C2-C3 75°; O1-C2-C3-C4 -13°; C2-C3-C4-C5 -78°; C3-C4-C5-F6 58°; C3-N8-O9-H16 -179° | 3.53

16
OC/C(CC(F)F)=N\O conformer 1, 0.00 kJ/mol
O -1.355 -0.352 -1.684
C -0.099 -0.849 -1.282
C 0.202 -0.610 0.179
C -0.646 0.311 1.005
C -0.253 1.752 0.804
F -0.383 2.104 -0.516
F -1.079 2.563 1.505
N 1.194 -1.145 0.782
O 1.931 -1.951 -0.101
H -1.300 0.605 -1.717
H 0.717 -0.437 -1.881
H -0.107 -1.923 -1.458
H -0.508 0.077 2.058
H -1.697 0.203 0.742
H 0.774 1.968 1.093
H 2.608 -2.316 0.473

16
OC/C(CC(F)F)=N\O conformer 2, 3.12 kJ/mol
O -1.370 2.001 -0.845
C -1.022 0.631 -0.823
C -0.037 0.319 0.280
C 1.328 -0.219 -0.027
C 1.284 -1.695 -0.335
F 0.465 -1.930 -1.399
F 2.520 -2.130 -0.682
N -0.295 0.490 1.521
O -1.608 0.970 1.700
H -1.785 2.191 0.001
H -0.575 0.406 -1.786
H -1.902 -0.005 -0.698
H 1.981 -0.076 0.832
H 1.756 0.292 -0.890
H 0.928 -2.300 0.497
H -1.667 1.056 2.653

16
OC/C(CC(F)F)=N\O conformer 3, 3.53 kJ/mol
O -0.481 -1.501 1.517
C -1.164 -0.876 0.451
C -0.241 -0.244 -0.562
C 1.216 -0.046 -0.272
C 1.489 1.143 0.618
F 0.828 1.019 1.814
F 1.036 2.283 0.049
N -0.636 0.152 -1.711
O -2.016 -0.066 -1.859
H -0.148 -0.813 2.097
H -1.872 -0.123 0.805
H -1.746 -1.646 -0.050
H 1.743 0.124 -1.209
H 1.626 -0.931 0.214
H 2.545 1.271 0.846
H -2.177 0.255 -2.749

**OC/C(CCCl)=N\O**

- 1: H9-O1-C2-C3 -72°; O1-C2-C3-C4 8°; C2-C3-C4-C5 93°; C3-C4-C5-Cl6 -62°; C3-N7-O8-H16 179° | 0.00
- 2: H9-O1-C2-C3 -61°; O1-C2-C3-C4 -117°; C2-C3-C4-C5 -180°; C3-C4-C5-Cl6 180°; C3-N7-O8-H16 180°; hydrogen bond O1-H···O8 2.10 Å | 1.42
- 3: H9-O1-C2-C3 -62°; O1-C2-C3-C4 -113°; C2-C3-C4-C5 70°; C3-C4-C5-Cl6 -174°; C3-N7-O8-H16 179°; hydrogen bond O1-H···O8 2.14 Å | 2.20
- 4: H9-O1-C2-C3 -61°; O1-C2-C3-C4 -118°; C2-C3-C4-C5 -88°; C3-C4-C5-Cl6 61°; C3-N7-O8-H16 -180°; hydrogen bond O1-H···O8 2.09 Å | 3.81
- 5: H9-O1-C2-C3 60°; O1-C2-C3-C4 110°; C2-C3-C4-C5 -65°; C3-C4-C5-Cl6 -68°; C3-N7-O8-H16 -180°; hydrogen bond O1-H···O8 2.19 Å | 5.47

16
OC/C(CCCl)=N\O conformer 1, 0.00 kJ/mol
O 1.362 0.595 1.678
C 1.424 -0.306 0.595
C 0.074 -0.636 0.003
C -1.171 0.091 0.422
C -1.488 1.277 -0.470
Cl -0.196 2.525 -0.435
N -0.082 -1.529 -0.898
O 1.153 -2.111 -1.237
H 1.146 1.463 1.324
H 1.868 -1.226 0.971
H 2.076 0.057 -0.203
H -1.079 0.411 1.458
H -2.013 -0.597 0.344
H -1.576 0.968 -1.507
H -2.397 1.779 -0.153
H 0.898 -2.762 -1.893

16
OC/C(CCCl)=N\O conformer 2, 1.42 kJ/mol
O 1.553 -0.284 -2.121
C 0.927 0.706 -1.331
C 0.262 0.126 -0.107
C -1.224 0.244 0.040
C -1.761 -0.371 1.313
Cl -3.534 -0.165 1.383
N 0.904 -0.480 0.817
O 2.288 -0.506 0.530
H 2.223 -0.690 -1.564
H 0.177 1.177 -1.962
H 1.639 1.473 -1.013
H -1.498 1.301 -0.005
H -1.693 -0.228 -0.827
H -1.348 0.105 2.196
H -1.559 -1.435 1.361
H 2.645 -0.974 1.287

16
OC/C(CCCl)=N\O conformer 3, 2.20 kJ/mol
O 0.107 -0.333 -2.181
C 0.611 -0.902 -0.987
C -0.213 -0.516 0.216
C 0.369 0.367 1.277
C 0.539 1.778 0.734
Cl 1.380 2.810 1.921
N -1.433 -0.865 0.364
O -1.859 -1.656 -0.726
H -0.780 -0.686 -2.294
H 1.627 -0.531 -0.873
H 0.651 -1.993 -1.052
H 1.344 -0.018 1.580
H -0.283 0.379 2.147
H 1.131 1.794 -0.177
H -0.426 2.236 0.537
H -2.765 -1.863 -0.487

16
OC/C(CCCl)=N\O conformer 4, 3.81 kJ/mol
O -0.864 2.381 -0.551
C 0.164 1.422 -0.397
C -0.389 0.048 -0.098
C -0.069 -0.670 1.183
C 1.196 -1.502 1.095
Cl 2.636 -0.498 0.749
N -1.162 -0.583 -0.897
O -1.377 0.155 -2.082
H -1.397 2.090 -1.296
H 0.783 1.756 0.430
H 0.793 1.361 -1.290
H 0.018 0.052 1.994
H -0.889 -1.351 1.415
H 1.126 -2.227 0.290
H 1.395 -2.013 2.032
H -1.963 -0.421 -2.577

**OC/C(CCl)=N/O**

- 1: H8-O1-C2-C3 80°; O1-C2-C3-C4 -48°; C2-C3-C4-Cl5 -37°; C3-N6-O7-H13 -178° | 0.00
- 2: H8-O1-C2-C3 -4°; O1-C2-C3-C4 -176°; C2-C3-C4-Cl5 83°; C3-N6-O7-H13 180°; hydrogen bond O1-H···N6 2.06 Å | 0.31
- 3: H8-O1-C2-C3 -2°; O1-C2-C3-C4 -175°; C2-C3-C4-Cl5 -57°; C3-N6-O7-H13 -178°; hydrogen bond O1-H···N6 2.04 Å | 1.39
- 4: H8-O1-C2-C3 57°; O1-C2-C3-C4 44°; C2-C3-C4-Cl5 -97°; C3-N6-O7-H13 -180° | 2.54

13
OC/C(CCl)=N/O conformer 1, 0.00 kJ/mol
O 1.998 0.569 0.753
C 1.314 0.393 -0.475
C -0.160 0.187 -0.261
C -0.641 -0.792 0.766
Cl 0.403 -2.245 0.824
N -0.941 0.915 -0.960
O -2.293 0.654 -0.691
H 2.135 -0.300 1.138
H 1.725 -0.451 -1.033
H 1.451 1.296 -1.062
H -1.648 -1.125 0.549
H -0.607 -0.346 1.757
H -2.737 1.244 -1.304

13
OC/C(CCl)=N/O conformer 2, 0.31 kJ/mol
O 1.498 -1.602 1.011
C 1.365 -0.330 0.435
C -0.044 0.017 0.057
C -0.294 1.314 -0.639
Cl 0.027 1.130 -2.390
N -0.944 -0.834 0.357
O -2.221 -0.439 -0.039
H 0.610 -1.965 1.099
H 1.984 -0.265 -0.465
H 1.726 0.435 1.131
H 0.383 2.082 -0.276
H -1.323 1.631 -0.531
H -2.766 -1.173 0.251

13
OC/C(CCl)=N/O conformer 3, 1.39 kJ/mol
O -1.682 -1.715 0.125
C -0.334 -1.380 0.327
C -0.011 0.043 -0.034
C 1.411 0.504 0.015
Cl 2.106 0.260 1.644
N -0.995 0.765 -0.402
O -0.635 2.071 -0.738
H -2.128 -0.919 -0.183
H -0.063 -1.542 1.372
H 0.304 -2.034 -0.277
H 1.490 1.557 -0.219
H 2.018 -0.079 -0.672
H -1.481 2.467 -0.959

13
OC/C(CCl)=N/O conformer 4, 2.54 kJ/mol
O 0.644 0.802 1.968
C 0.910 -0.319 1.145
C 0.095 -0.292 -0.115
C -0.033 0.992 -0.868
Cl -1.562 1.810 -0.415
N -0.460 -1.391 -0.460
O -1.172 -1.259 -1.653
H -0.296 0.821 2.162
H 0.739 -1.266 1.658
H 1.969 -0.250 0.897
H -0.073 0.821 -1.937
H 0.770 1.672 -0.606
H -1.530 -2.141 -1.777

**OC/C(CCl)=N\O**

- 1: H8-O1-C2-C3 70°; O1-C2-C3-C4 -11°; C2-C3-C4-Cl5 -65°; C3-N6-O7-H13 -179° | 0.00
- 2: H8-O1-C2-C3 -62°; O1-C2-C3-C4 -115°; C2-C3-C4-Cl5 -62°; C3-N6-O7-H13 179°; hydrogen bond O1-H···O7 2.13 Å | 2.34
- 3: H8-O1-C2-C3 60°; O1-C2-C3-C4 -95°; C2-C3-C4-Cl5 57°; C3-N6-O7-H13 180° | 11.45
- 4: H8-O1-C2-C3 -63°; O1-C2-C3-C4 129°; C2-C3-C4-Cl5 -64°; C3-N6-O7-H13 22°; hydrogen bond O7-H···O1 1.89 Å | 19.20
- 5: H8-O1-C2-C3 65°; O1-C2-C3-C4 -138°; C2-C3-C4-Cl5 -58°; C3-N6-O7-H13 -15°; hydrogen bond O7-H···O1 1.84 Å | 22.98

13
OC/C(CCl)=N\O conformer 1, 0.00 kJ/mol
O -1.844 -0.350 0.837
C -0.955 -0.647 -0.217
C 0.401 -0.014 -0.037
C 0.621 1.014 1.015
Cl -0.350 2.483 0.644
N 1.421 -0.294 -0.753
O 1.097 -1.268 -1.707
H -2.081 0.579 0.777
H -0.833 -1.728 -0.238
H -1.355 -0.354 -1.191
H 1.662 1.312 1.041
H 0.283 0.670 1.987
H 1.933 -1.402 -2.157

13
OC/C(CCl)=N\O conformer 2, 2.34 kJ/mol
O 1.569 -1.364 -0.060
C 0.171 -1.163 -0.001
C -0.181 0.301 0.075
C -0.849 0.862 1.282
Cl -2.449 0.089 1.507
N 0.082 1.147 -0.846
O 0.732 0.520 -1.926
H 1.873 -0.942 -0.868
H -0.334 -1.601 -0.865
H -0.184 -1.670 0.892
H -1.006 1.929 1.174
H -0.276 0.648 2.180
H 0.852 1.245 -2.543

13
OC/C(CCl)=N\O conformer 3, 11.45 kJ/mol
O -0.221 1.952 -0.564
C 0.502 0.754 -0.786
C -0.040 -0.392 0.028
C 0.566 -0.712 1.352
Cl 0.499 0.722 2.435
N -1.018 -1.146 -0.307
O -1.521 -0.821 -1.563
H -0.149 2.163 0.371
H 0.404 0.528 -1.843
H 1.562 0.885 -0.550
H 1.620 -0.958 1.258
H 0.028 -1.517 1.838
H -2.231 -1.458 -1.670

13
OC/C(CCl)=N\O conformer 4, 19.20 kJ/mol
O 0.459 -1.616 1.052
C -0.147 -0.326 1.029
C 0.142 0.418 -0.249
C -0.985 1.010 -1.020
Cl -2.064 -0.303 -1.606
N 1.309 0.588 -0.753
O 2.362 0.028 -0.057
H 0.073 -2.137 0.342
H -1.223 -0.398 1.183
H 0.289 0.217 1.868
H -0.612 1.545 -1.884
H -1.609 1.657 -0.408
H 2.006 -0.683 0.503